# Enthalpies of isomers, computed (gas phase, 298.15 K)

## C10H19NO2 (±0.2 kcal/mol)

isomer	relative enthalpy (kcal/mol)
CC(=O)O/C=C/N(C)CC(C)(C)C	0.0
CC(=O)O/C=C\N(C)CC(C)(C)C	1.1

## C13H10N2S (±0.7 kcal/mol)

isomer	relative enthalpy (kcal/mol)
N#Cc1ccc([C@H]2N[C@@H]2c2cccs2)cc1	44.8
c1csc(-c2ccc(-c3ccncc3)[nH]2)c1	18.9
Sc1nc2ccc(-c3ccccc3)cc2[nH]1	2.0
Sc1ccc2nc(-c3ccccc3)[nH]c2c1	0.0
N#Cc1ccc(CC(=N)c2cccs2)cc1	25.7
C=C[C@H](S/C=C\C#N)c1ccc(C#N)cc1	52.7

## C13H18BrN3O2S (±0.3 kcal/mol)

isomer	relative enthalpy (kcal/mol)
Br[C@H]1CC[C@@H]2O[C@H](OCc3ccncn3)SCC[C@H]2N1	6.9
Br[C@H]1CC[C@@H]2O[C@@H](OCc3ccncn3)SCC[C@H]2N1	5.4
Br[C@H]1CC[C@H]2O[C@@H](OCc3ccncn3)SCC[C@H]2N1	6.5
Br[C@H]1CC[C@H]2O[C@H](OCc3ccncn3)SCC[C@@H]2N1	0.0

## C11H14O2 (±0.2 kcal/mol)

isomer	relative enthalpy (kcal/mol)
C=C(C)/C=C/C=C\C=C/C(=O)OC	3.4
C=C(C)/C=C/C=C/C=C/C(=O)OC	0.0
C=C(C)/C=C/C=C/C=C\C(=O)OC	1.3
C=C(C)/C=C/C=C\C=C\C(=O)OC	1.4

## C8H13O3P (±0.2 kcal/mol)

isomer	relative enthalpy (kcal/mol)
CC(=O)O[C@H](C=O)/C=C/P(C)C	0.0
CC(=O)O[C@H](C=O)/C=C\P(C)C	0.5

## C15H22N2 (±0.7 kcal/mol)

isomer	relative enthalpy (kcal/mol)
c1cc(CN[C@H]2CC[C@@H]3CCC[C@H]3C2)ccn1	8.5
c1ccc(N[C@H]2CC[C@@H]3CCCN[C@H]3C2)cc1	0.0
c1cc2c(cn1)CCN[C@H]1CCCCCC[C@@H]21	14.8
c1cc(C[C@H]2CC[C@@H]3CCCC[C@H]3C2)cnn1	15.6

## C9H13N (±0.5 kcal/mol)

isomer	relative enthalpy (kcal/mol)
Cc1cccc(CCN)c1	4.0
C[C@H](CN)c1ccccc1	5.5
CC[C@H](N)c1ccccc1	4.4
Cc1cccc(N(C)C)c1	13.8
CCCc1cccc(N)c1	0.0

## C13H16N4O3P2 (±0.3 kcal/mol)

isomer	relative enthalpy (kcal/mol)
CP(C)c1nc(P(C)C)c(C(=O)NC=O)c(/C=N\O)c1C#N	0.8
CP(C)c1nc(P(C)C)c(C(=O)NC=O)c(/C=N/O)c1C#N	0.0